Conformers, computed (isolated molecules, atoms numbered as in the SMILES, hydrogens last, from a machine-learned potential, ±0.004 eV)

CC(C)(C)[C@H]1CCC[C@@H]2C[C@H](Cl)CC[C@@H]21:

| conformer | shape | ΔE (eV) |
| --- | --- | --- |
| 1 | C1-C2-C5-C6 -82°; C2 on C5 equatorial; C10 on C9 axial; C14 on C15 equatorial; C8 on C9 equatorial; Cl12 on C11 equatorial; C5 on C15 axial | 0.000 |
| 2 | C1-C2-C5-C6 62° | 0.126 |
| 3 | C1-C2-C5-C6 68° | 0.251 |
| 4 | C1-C2-C5-C6 51° | 0.278 |

NCc1ccc(CF)cc1:

| conformer | shape | ΔE (eV) |
| --- | --- | --- |
| 1 | H11-N1-C2-C3 65°; N1-C2-C3-C4 -138°; C5-C6-C7-F8 5° | 0.000 |
| 2 | H11-N1-C2-C3 -58°; N1-C2-C3-C4 -88°; C5-C6-C7-F8 2° | 0.006 |

C=C(C)CC(=O)O[C@H](C)Cc1ccccc1:

| conformer | shape | ΔE (eV) |
| --- | --- | --- |
| 1 | C1-C2-C4-C5 -125°; C2-C4-C5-O6 -120°; C4-C5-O7-C8 -175°; C5-O7-C8-C9 -88°; O7-C8-C10-C11 -61° | 0.000 |
| 2 | C1-C2-C4-C5 -117°; C2-C4-C5-O6 -93°; C4-C5-O7-C8 -175°; C5-O7-C8-C9 -158°; O7-C8-C10-C11 -172° | 0.049 |
| 3 | C1-C2-C4-C5 -108°; C2-C4-C5-O6 -43°; C4-C5-O7-C8 179°; C5-O7-C8-C9 -156°; O7-C8-C10-C11 -173° | 0.065 |
| 4 | C1-C2-C4-C5 109°; C2-C4-C5-O6 79°; C4-C5-O7-C8 175°; C5-O7-C8-C9 -83°; O7-C8-C10-C11 -174° | 0.074 |
| 5 | C1-C2-C4-C5 -113°; C2-C4-C5-O6 1°; C4-C5-O7-C8 -179°; C5-O7-C8-C9 -83°; O7-C8-C10-C11 -174° | 0.079 |